Bond lengths and angles, calculated (gas phase, atoms numbered as in the SMILES, hydrogens last)

C#Cc1cc(/C(=N/OP(C)C)N(C)C)nnc1N:

| bond | length (Å) |
| --- | --- |
| C1#C2 | 1.207 |
| C2-C3 | 1.425 |
| C3:C4 | 1.375 |
| C4:C5 | 1.400 |
| C5-C6 | 1.487 |
| C6=N7 | 1.297 |
| N7-O8 | 1.426 |
| O8-P9 | 1.656 |
| P9-C10 | 1.828 |
| P9-C11 | 1.829 |
| C6-N12 | 1.358 |
| N12-C13 | 1.449 |
| N12-C14 | 1.452 |
| C5:N15 | 1.329 |
| N15:N16 | 1.328 |
| N16:C17 | 1.333 |
| C17-N18 | 1.363 |
| C17:C3 | 1.417 |

| angle | value (degrees) |
| --- | --- |
| C1-C2-C3 | 177.3 |
| C2-C3-C4 | 123.2 |
| C2-C3-C17 | 120.2 |
| C4-C3-C17 | 116.6 |
| C3-C4-C5 | 118.0 |
| C4-C5-C6 | 120.7 |
| C4-C5-N15 | 122.5 |
| C6-C5-N15 | 116.7 |
| C5-C6-N7 | 112.4 |
| C5-C6-N12 | 119.7 |
| N7-C6-N12 | 127.9 |
| C6-N7-O8 | 111.2 |
| N7-O8-P9 | 114.6 |
| O8-P9-C10 | 102.2 |

C#Cc1cc(C(=O)C[C@H](Cl)NN)ncn1:

| bond | length (Å) |
| --- | --- |
| C1#C2 | 1.205 |
| C2-C3 | 1.432 |
| C3:C4 | 1.393 |
| C4:C5 | 1.386 |
| C5-C6 | 1.507 |
| C6=O7 | 1.211 |
| C6-C8 | 1.513 |
| C8-C9 | 1.519 |
| C9-Cl10 | 1.843 |
| C9-N11 | 1.417 |
| N11-N12 | 1.418 |
| C5:N13 | 1.336 |
| N13:C14 | 1.334 |
| C14:N15 | 1.329 |
| N15:C3 | 1.342 |

| angle | value (degrees) |
| --- | --- |
| C1-C2-C3 | 178.2 |
| C2-C3-C4 | 120.6 |
| C2-C3-N15 | 117.7 |
| C4-C3-N15 | 121.8 |
| C3-C4-C5 | 116.8 |
| C4-C5-C6 | 119.2 |
| C4-C5-N13 | 122.2 |
| C6-C5-N13 | 118.5 |
| C5-C6-O7 | 119.3 |
| C5-C6-C8 | 119.5 |
| O7-C6-C8 | 121.2 |
| C6-C8-C9 | 107.8 |
| C8-C9-Cl10 | 107.7 |
| C8-C9-N11 | 112.1 |

C#Cc1cc(C(=O)CO)nc(P(C)C)n1:

| bond | length (Å) |
| --- | --- |
| C1#C2 | 1.206 |
| C2-C3 | 1.433 |
| C3:C4 | 1.394 |
| C4:C5 | 1.385 |
| C5-C6 | 1.499 |
| C6=O7 | 1.213 |
| C6-C8 | 1.507 |
| C8-O9 | 1.398 |
| C5:N10 | 1.334 |
| N10:C11 | 1.341 |
| C11-P12 | 1.832 |
| P12-C13 | 1.832 |
| P12-C14 | 1.833 |
| C11:N15 | 1.339 |
| N15:C3 | 1.339 |

| angle | value (degrees) |
| --- | --- |
| C1-C2-C3 | 178.4 |
| C2-C3-C4 | 120.5 |
| C2-C3-N15 | 117.6 |
| C4-C3-N15 | 121.9 |
| C3-C4-C5 | 116.1 |
| C4-C5-C6 | 120.3 |
| C4-C5-N10 | 123.0 |
| C6-C5-N10 | 116.7 |
| C5-C6-O7 | 121.0 |
| C5-C6-C8 | 118.2 |
| O7-C6-C8 | 120.8 |
| C6-C8-O9 | 110.9 |
| C5-N10-C11 | 116.5 |
| N10-C11-P12 | 117.4 |

C#Cc1cc(C(=O)NC(=O)[C@H]2CCCSC2)c(N)c(F)c1Cl:

| bond | length (Å) |
| --- | --- |
| C1#C2 | 1.207 |
| C2-C3 | 1.425 |
| C3:C4 | 1.386 |
| C4:C5 | 1.396 |
| C5-C6 | 1.469 |
| C6=O7 | 1.220 |
| C6-N8 | 1.405 |
| N8-C9 | 1.397 |
| C9=O10 | 1.207 |
| C9-C11 | 1.518 |
| C11-C12 | 1.525 |
| C12-C13 | 1.525 |
| C13-C14 | 1.521 |
| C14-S15 | 1.807 |
| S15-C16 | 1.802 |
| C5:C17 | 1.410 |
| C17-N18 | 1.359 |
| C17:C19 | 1.403 |
| C19-F20 | 1.341 |
| C19:C21 | 1.375 |
| C21-Cl22 | 1.711 |
| C21:C3 | 1.410 |
| C16-C11 | 1.534 |

| angle | value (degrees) |
| --- | --- |
| C1-C2-C3 | 178.9 |
| C2-C3-C4 | 120.8 |
| C2-C3-C21 | 121.4 |
| C4-C3-C21 | 117.8 |
| C3-C4-C5 | 122.5 |
| C4-C5-C6 | 120.9 |
| C4-C5-C17 | 119.8 |
| C6-C5-C17 | 119.2 |
| C5-C6-O7 | 123.3 |
| C5-C6-N8 | 118.9 |
| O7-C6-N8 | 117.7 |
| C6-N8-C9 | 127.7 |
| N8-C9-O10 | 123.5 |
| N8-C9-C11 | 113.0 |

C#Cc1cc(C(=O)O)c(S)c([N+](=O)[O-])c1NN:

| bond | length (Å) |
| --- | --- |
| C1#C2 | 1.208 |
| C2-C3 | 1.426 |
| C3:C4 | 1.380 |
| C4:C5 | 1.400 |
| C5-C6 | 1.475 |
| C6=O7 | 1.213 |
| C6-O8 | 1.348 |
| C5:C9 | 1.412 |
| C9-S10 | 1.752 |
| C9:C11 | 1.401 |
| C11-N12 | 1.467 |
| N12=O13 | 1.223 |
| N12-O14 | 1.222 |
| C11:C15 | 1.398 |
| C15-N16 | 1.363 |
| N16-N17 | 1.402 |
| C15:C3 | 1.419 |

| angle | value (degrees) |
| --- | --- |
| C1-C2-C3 | 177.5 |
| C2-C3-C4 | 121.0 |
| C2-C3-C15 | 119.2 |
| C4-C3-C15 | 119.8 |
| C3-C4-C5 | 122.8 |
| C4-C5-C6 | 117.7 |
| C4-C5-C9 | 118.7 |
| C6-C5-C9 | 123.5 |
| C5-C6-O7 | 127.2 |
| C5-C6-O8 | 112.6 |
| O7-C6-O8 | 120.2 |
| C5-C9-S10 | 125.5 |
| C5-C9-C11 | 117.5 |
| S10-C9-C11 | 117.0 |

C#Cc1cc(C(=O)OC)c(C(=O)Nc2cc([P@](C)CO)c[nH]2)nn1:

| bond | length (Å) |
| --- | --- |
| C1#C2 | 1.205 |
| C2-C3 | 1.430 |
| C3:C4 | 1.399 |
| C4:C5 | 1.376 |
| C5-C6 | 1.499 |
| C6=O7 | 1.201 |
| C6-O8 | 1.331 |
| O8-C9 | 1.435 |
| C5:C10 | 1.398 |
| C10-C11 | 1.499 |
| C11=O12 | 1.227 |
| C11-N13 | 1.346 |
| N13-C14 | 1.392 |
| C14:C15 | 1.374 |
| C15:C16 | 1.434 |
| C16-P17 | 1.808 |
| P17-C18 | 1.835 |
| P17-C19 | 1.855 |
| C19-O20 | 1.418 |
| C16:C21 | 1.379 |
| C21:N22 | 1.367 |
| C10:N23 | 1.331 |
| N23:N24 | 1.321 |
| N24:C3 | 1.342 |
| N22:C14 | 1.362 |

| angle | value (degrees) |
| --- | --- |
| C1-C2-C3 | 178.1 |
| C2-C3-C4 | 120.5 |
| C2-C3-N24 | 116.5 |
| C4-C3-N24 | 123.0 |
| C3-C4-C5 | 118.0 |
| C4-C5-C6 | 120.0 |
| C4-C5-C10 | 116.3 |
| C6-C5-C10 | 123.6 |
| C5-C6-O7 | 123.3 |
| C5-C6-O8 | 110.7 |
| O7-C6-O8 | 125.8 |
| C6-O8-C9 | 114.1 |
| C5-C10-C11 | 121.0 |
| C5-C10-N23 | 122.9 |